Bond dissociation enthalpy by substituent (calculated, gas phase, 298.15 K, ±0.02 eV):

| substituent | molecule | product | bond dissociation enthalpy (eV) |
| --- | --- | --- | --- |
| carbamoyl | COC(=O)c1ccc(C(N)=O)cc1 | COC(=O)c1c[c]c(C(N)=O)cc1 + [H] | 4.821 |
| dimethylphosphino | COC(=O)c1ccc(P(C)C)cc1 | COC(=O)c1c[c]c(P(C)C)cc1 + [H] | 4.843 |
| acetyl | COC(=O)c1ccc(C(C)=O)cc1 | COC(=O)c1c[c]c(C(C)=O)cc1 + [H] | 4.862 |
| vinyl | C=Cc1ccc(C(=O)OC)cc1 | C=Cc1[c]cc(C(=O)OC)cc1 + [H] | 4.872 |
| methylthio | COC(=O)c1ccc(SC)cc1 | COC(=O)c1c[c]c(SC)cc1 + [H] | 4.875 |
| ethyl | CCc1ccc(C(=O)OC)cc1 | CCc1[c]cc(C(=O)OC)cc1 + [H] | 4.891 |
| phenyl | COC(=O)c1ccc(-c2ccccc2)cc1 | COC(=O)c1c[c]c(-c2ccccc2)cc1 + [H] | 4.892 |
| methoxy | COC(=O)c1ccc(OC)cc1 | COC(=O)c1c[c]c(OC)cc1 + [H] | 4.892 |
| acetamido | COC(=O)c1ccc(NC(C)=O)cc1 | COC(=O)c1c[c]c(NC(C)=O)cc1 + [H] | 4.908 |
| hydroxy | COC(=O)c1ccc(O)cc1 | COC(=O)c1c[c]c(O)cc1 + [H] | 4.926 |
| 2-oxopropyl | COC(=O)c1ccc(CC(C)=O)cc1 | COC(=O)c1c[c]c(CC(C)=O)cc1 + [H] | 4.926 |
| formyl | COC(=O)c1ccc(C=O)cc1 | COC(=O)c1c[c]c(C=O)cc1 + [H] | 4.928 |
| phenoxy | COC(=O)c1ccc(Oc2ccccc2)cc1 | COC(=O)c1c[c]c(Oc2ccccc2)cc1 + [H] | 4.932 |
| ethynyl | C#Cc1ccc(C(=O)OC)cc1 | C#Cc1[c]cc(C(=O)OC)cc1 + [H] | 4.953 |
| bromo | COC(=O)c1ccc(Br)cc1 | COC(=O)c1c[c]c(Br)cc1 + [H] | 4.956 |
| trifluoromethyl | COC(=O)c1ccc(C(F)(F)F)cc1 | COC(=O)c1c[c]c(C(F)(F)F)cc1 + [H] | 4.961 |
| chloro | COC(=O)c1ccc(Cl)cc1 | COC(=O)c1c[c]c(Cl)cc1 + [H] | 4.975 |
| dimethylphosphoryl | COC(=O)c1ccc(P(C)(C)=O)cc1 | COC(=O)c1c[c]c(P(C)(C)=O)cc1 + [H] | 4.991 |
| nitrooxy | COC(=O)c1ccc(O[N+](=O)[O-])cc1 | COC(=O)c1c[c]c(O[N+](=O)[O-])cc1 + [H] | 4.995 |
| nitro | COC(=O)c1ccc([N+](=O)[O-])cc1 | COC(=O)c1c[c]c([N+](=O)[O-])cc1 + [H] | 5.020 |